**Conformers (calculated, gas phase, atoms numbered as in the SMILES, hydrogens last, ±0.1 kcal/mol)**

**CC(=O)CNC(=O)c1cccc(C(C)=O)c1**

conformer	shape	relative energy (kcal/mol)
1	C1-C2-C4-N5 -176°; C2-C4-N5-C6 -171°; C4-N5-C6-O7 -4°; N5-C6-C8-C9 15°; C11-C12-C13-C14 178°	0.00
2	C1-C2-C4-N5 178°; C2-C4-N5-C6 170°; C4-N5-C6-O7 3°; N5-C6-C8-C9 164°; C11-C12-C13-C14 0°	0.31
3	C1-C2-C4-N5 -177°; C2-C4-N5-C6 -172°; C4-N5-C6-O7 -3°; N5-C6-C8-C9 -162°; C11-C12-C13-C14 -178°	0.38
4	C1-C2-C4-N5 -177°; C2-C4-N5-C6 -172°; C4-N5-C6-O7 -3°; N5-C6-C8-C9 19°; C11-C12-C13-C14 3°	1.31

**Cc1ccc([C@@H]2CC[C@@H](N(C)C)CC2)cc1**

conformer	shape	relative energy (kcal/mol)
1	C4-C5-C6-C7 -119°; C8-C9-N10-C11 178°; C5 on C6 equatorial; N10 on C9 equatorial	0.00
2	C4-C5-C6-C7 63°; C8-C9-N10-C11 73°; C5 on C6 equatorial; N10 on C9 equatorial	0.02
3	C4-C5-C6-C7 -139°; C8-C9-N10-C11 175°	6.20
4	C4-C5-C6-C7 -121°; C8-C9-N10-C11 -73°	6.60
5	C4-C5-C6-C7 -108°; C8-C9-N10-C11 -68°	6.65

**Clc1ccc(C2=CCC[C@H]2C2CC2)cc1**

conformer	shape	relative energy (kcal/mol)
1	C4-C5-C6-C7 -29°; C9-C10-C11-C12 -85°	0.00
2	C4-C5-C6-C7 -37°; C9-C10-C11-C12 -142°	0.26
3	C4-C5-C6-C7 -19°; C9-C10-C11-C12 73°	0.33
4	C4-C5-C6-C7 -22°; C9-C10-C11-C12 -44°	0.69
5	C4-C5-C6-C7 -37°; C9-C10-C11-C12 -25°	0.93

**N#C[C@H]1CC[C@]2(OC(F)(F)F)[C@H](CSc3ccccc3Cl)SC[C@H]12**

conformer	shape	relative energy (kcal/mol)
1	C5-C6-O7-C8 45°; C6-O7-C8-F9 -66°; C6-C12-C13-S14 61°; C12-C13-S14-C15 178°; C13-S14-C15-C16 -107°	0.00
2	C5-C6-O7-C8 -169°; C6-O7-C8-F9 -43°; C6-C12-C13-S14 -179°; C12-C13-S14-C15 -62°; C13-S14-C15-C16 107°	0.10
3	C5-C6-O7-C8 -54°; C6-O7-C8-F9 -159°; C6-C12-C13-S14 171°; C12-C13-S14-C15 -65°; C13-S14-C15-C16 109°	1.03
4	C5-C6-O7-C8 -26°; C6-O7-C8-F9 -51°; C6-C12-C13-S14 179°; C12-C13-S14-C15 -142°; C13-S14-C15-C16 121°	1.41
5	C5-C6-O7-C8 48°; C6-O7-C8-F9 174°; C6-C12-C13-S14 -87°; C12-C13-S14-C15 179°; C13-S14-C15-C16 109°	1.53

**N#C[C@H]1CC[C@]2(OC(F)(F)F)[C@H]1CS[C@H]2CSc1ccccc1Cl**

conformer	shape	relative energy (kcal/mol)
1	C5-C6-O7-C8 46°; C6-O7-C8-F9 -81°; S14-C15-C16-S17 64°; C15-C16-S17-C18 -94°; C16-S17-C18-C19 -56°	0.00
2	C5-C6-O7-C8 47°; C6-O7-C8-F9 41°; S14-C15-C16-S17 54°; C15-C16-S17-C18 107°; C16-S17-C18-C19 45°	0.30
3	C5-C6-O7-C8 49°; C6-O7-C8-F9 158°; S14-C15-C16-S17 -74°; C15-C16-S17-C18 72°; C16-S17-C18-C19 -120°	0.92
4	C5-C6-O7-C8 -85°; C6-O7-C8-F9 37°; S14-C15-C16-S17 -161°; C15-C16-S17-C18 -91°; C16-S17-C18-C19 -44°	1.40
5	C5-C6-O7-C8 -72°; C6-O7-C8-F9 -68°; S14-C15-C16-S17 -64°; C15-C16-S17-C18 85°; C16-S17-C18-C19 -122°	2.55

**N#C[C@H]1CC[C@]2(OC(F)(F)F)[C@@H](CSc3ccccc3Cl)SC[C@@H]12**

conformer	shape	relative energy (kcal/mol)
1	C5-C6-O7-C8 -35°; C6-O7-C8-F9 -45°; C6-C12-C13-S14 179°; C12-C13-S14-C15 54°; C13-S14-C15-C16 -113°	0.00
2	C5-C6-O7-C8 -31°; C6-O7-C8-F9 -49°; C6-C12-C13-S14 -73°; C12-C13-S14-C15 -67°; C13-S14-C15-C16 -49°	0.08
3	C5-C6-O7-C8 -32°; C6-O7-C8-F9 -167°; C6-C12-C13-S14 -75°; C12-C13-S14-C15 -81°; C13-S14-C15-C16 -69°	0.35
4	C5-C6-O7-C8 -33°; C6-O7-C8-F9 -47°; C6-C12-C13-S14 -177°; C12-C13-S14-C15 69°; C13-S14-C15-C16 69°	1.78
5	C5-C6-O7-C8 -32°; C6-O7-C8-F9 74°; C6-C12-C13-S14 -167°; C12-C13-S14-C15 -74°; C13-S14-C15-C16 115°	1.84